## Bond lengths and angles (computed, isolated molecules, atoms numbered as in the SMILES, hydrogens last)

### COC(=N)CSC

bond   length (Å)
C1-O2  1.428
O2-C3  1.345
C3=N4  1.265
C3-C5  1.512
C5-S6  1.794
S6-C7  1.802

angle     value (degrees)
C1-O2-C3  115.1
O2-C3-N4  122.1
O2-C3-C5  109.3
N4-C3-C5  128.6
C3-C5-S6  114.7
C5-S6-C7  99.0

### NC(=O)c1cc(S)cc(C(=O)O)c1

bond     length (Å)
N1-C2    1.360
C2=O3    1.216
C2-C4    1.500
C4:C5    1.394
C5:C6    1.391
C6-S7    1.761
C6:C8    1.396
C8:C9    1.390
C9-C10   1.485
C10=O11  1.205
C10-O12  1.346
C9:C13   1.393
C13:C4   1.389

angle       value (degrees)
N1-C2-O3    122.3
N1-C2-C4    116.3
O3-C2-C4    121.4
C2-C4-C5    116.7
C2-C4-C13   123.4
C5-C4-C13   120.0
C4-C5-C6    120.5
C5-C6-S7    122.8
C5-C6-C8    119.6
S7-C6-C8    117.6
C6-C8-C9    119.7
C8-C9-C10   121.7
C8-C9-C13   120.8
C10-C9-C13  117.5

### NS(=O)(=O)[C@]1(Br)C[C@H](F)C1

bond    length (Å)
N1-S2   1.634
S2=O3   1.429
S2=O4   1.424
S2-C5   1.786
C5-Br6  1.934
C5-C7   1.541
C7-C8   1.533
C8-F9   1.372
C8-C10  1.533
C10-C5  1.544

angle       value (degrees)
N1-S2-O3    106.9
N1-S2-O4    110.1
N1-S2-C5    102.6
O3-S2-O4    121.6
O3-S2-C5    105.8
O4-S2-C5    108.1
S2-C5-Br6   109.6
S2-C5-C7    117.1
S2-C5-C10   115.0
Br6-C5-C7   112.3
Br6-C5-C10  112.5
C7-C5-C10   89.0
C5-C7-C8    87.1
C7-C8-F9    115.7

### C=C[C@@H](N=C=O)C(=O)OC

bond    length (Å)
C1=C2   1.329
C2-C3   1.510
C3-N4   1.430
N4=C5   1.212
C5=O6   1.165
C3-C7   1.525
C7=O8   1.201
C7-O9   1.335
O9-C10  1.436

angle      value (degrees)
C1-C2-C3   124.1
C2-C3-N4   112.8
C2-C3-C7   109.3
N4-C3-C7   111.4
C3-N4-C5   131.8
N4-C5-O6   170.4
C3-C7-O8   124.5
C3-C7-O9   110.6
O8-C7-O9   124.9
C7-O9-C10  114.4

### C=C(C)C[C@@H](Br)[C@H]1CO1

bond    length (Å)
C1=C2   1.334
C2-C3   1.500
C2-C4   1.507
C4-C5   1.525
C5-Br6  1.957
C5-C7   1.494
C7-C8   1.462
C8-O9   1.430
O9-C7   1.422

angle      value (degrees)
C1-C2-C3   122.1
C1-C2-C4   121.3
C3-C2-C4   116.6
C2-C4-C5   112.4
C4-C5-Br6  109.0
C4-C5-C7   112.7
Br6-C5-C7  108.4
C5-C7-C8   120.3
C5-C7-O9   116.5
C8-C7-O9   59.4
C7-C8-O9   58.9
C8-O9-C7   61.7

### Cc1noc(/C=C/C(=O)O)n1

bond    length (Å)
C1-C2   1.483
C2:N3   1.307
N3:O4   1.399
O4:C5   1.336
C5-C6   1.451
C6=C7   1.336
C7-C8   1.479
C8=O9   1.204
C8-O10  1.346
C5:N11  1.299
N11:C2  1.375

angle      value (degrees)
C1-C2-N3   122.3
C1-C2-N11  123.3
N3-C2-N11  114.4
C2-N3-O4   103.6
N3-O4-C5   106.2
O4-C5-C6   117.5
O4-C5-N11  113.7
C6-C5-N11  128.8
C5-C6-C7   121.6
C6-C7-C8   119.6
C7-C8-O9   125.5
C7-C8-O10  111.2
O9-C8-O10  123.3
C5-N11-C2  102.1